## Conformers of CS[C@@H]1N[C@@H](CN)[C@@H](C)CS1 (calculated, gas phase, atoms numbered as in the SMILES, hydrogens last, ±0.4 kJ/mol)

conformer,shape,ΔE (kJ/mol)
1,C1-S2-C3-N4 57°; N4-C5-C6-N7 -54°; C5-C6-N7-H20 -71°; S2 on C3 equatorial; C6 on C5 axial; C9 on C8 equatorial,0.00
2,C1-S2-C3-N4 58°; N4-C5-C6-N7 -65°; C5-C6-N7-H20 -76°,5.18
3,C1-S2-C3-N4 -68°; N4-C5-C6-N7 -177°; C5-C6-N7-H20 -177°,5.18
4,C1-S2-C3-N4 -68°; N4-C5-C6-N7 71°; C5-C6-N7-H20 81°; S2 on C3 equatorial; C6 on C5 axial; C9 on C8 equatorial,5.74
5,C1-S2-C3-N4 -68°; N4-C5-C6-N7 -144°; C5-C6-N7-H20 165°; S2 on C3 equatorial; C6 on C5 axial; C9 on C8 equatorial,6.28